## Heats of reaction, calculated (isolated molecules, 298.15 K, machine-learned potential, ±0.02 eV)

reaction	ΔH (eV)	Gibbs energy of reaction (eV)
N#CCC(N)CCF + chlorine, ClCl ⇌ N#CCC(N)C(Cl)CF + hydrogen chloride, Cl	-1.274	-1.242
N#CCC(N)CCF + methane, C ⇌ CCC#N + NCCCF	0.279	0.178
N#CCC(N)CCF + water, O ⇌ NC(=O)CC(N)CCF	-0.749	-0.235
N#CCC(N)CCF + methane, C ⇌ hydrogen cyanide, C#N + CCC(N)CCF	0.498	0.473
N#CCC(N)CCF + chlorine, ClCl ⇌ N#CC(Cl)C(N)CCF + hydrogen chloride, Cl	-1.060	-1.032
N#CCC(N)CO ⇌ C=C(N)CC#N + water, O	0.243	-0.255
N#CCC(N)CO + methane, C ⇌ acetonitrile, CC#N + CC(N)CO	0.091	0.036
N#CCC(N)CO + methane, C ⇌ CCC#N + ethanolamine, NCCO	0.261	0.162
N#CCC(N)CO ⇌ N#CCC(N)C=O + hydrogen, [H][H]	0.891	0.487
N#CCC(N)CO + chlorine, ClCl ⇌ N#CCC(N)(Cl)CO + hydrogen chloride, Cl	-1.495	-1.459
N#CCC(N)CO + water, O ⇌ NC(=O)CC(N)CO	-0.775	-0.260
N#CCC(N)CO + chlorine, ClCl ⇌ N#CC(Cl)C(N)CO + hydrogen chloride, Cl	-1.021	-1.010
N#CCCC(N)C#N + methane, C ⇌ CC(N)C#N + CCC#N	0.097	0.006
N#CCCC(N)C#N + water, O ⇌ N#CC(N)CCC(N)=O	-0.805	-0.313
N#CCCC(N)C#N + methane, C ⇌ hydrogen cyanide, C#N + CC(N)CCC#N	0.273	0.261
N#CCCC(N)C#N + chlorine, ClCl ⇌ N#CC(N)CC(Cl)C#N + hydrogen chloride, Cl	-1.017	-0.991
N#CCCC(N)C#N + water, O ⇌ N#CCCC(N)C(N)=O	-0.926	-0.405
N#CCCC(N)C#N + chlorine, ClCl ⇌ N#CCCC(N)(Cl)C#N + hydrogen chloride, Cl	-1.216	-1.187
NC(=O)C(N)CBr + chlorine, ClCl ⇌ NC(=O)C(N)(Cl)CBr + hydrogen chloride, Cl	-1.251	-1.212
NC(=O)C(N)CBr + hydrogen chloride, Cl ⇌ NC(=O)C(N)CCl + hydrogen bromide, Br	0.101	0.089
NC(=O)C(N)CBr ⇌ C=C(N)C(N)=O + hydrogen bromide, Br	0.508	0.051
NC(=O)C(N)CBr + ammonia, N ⇌ NCC(N)C(N)=O + hydrogen bromide, Br	0.138	0.173
NC(=O)C(N)CBr + methane, C ⇌ bromomethane, CBr + CC(N)C(N)=O	0.198	0.126
NC(=O)C(N)CBr + water, O ⇌ ammonia, N + NC(CBr)C(=O)O	0.157	0.171
NC(=O)C(N)CBr + methane, C ⇌ bromoethane, CCBr + NCC(N)=O	0.252	0.139
NC(=O)C(N)CBr + chlorine, ClCl ⇌ NC(=O)C(N)C(Cl)Br + hydrogen chloride, Cl	-1.181	-1.150